Heats of reaction (computed, gas phase, 298.15 K, ±0.04 eV)

reaction	ΔH (eV)
CC (ethane) + O=COC1CCN(Br)C(=O)C1 → CC(=O)OC1CCN(Br)C(=O)C1 + C (methane)	-0.451
CC(=O)O (acetic acid) + O=C1CC(O)CCN1Br → CC(=O)OC1CCN(Br)C(=O)C1 + O (water)	-0.155
CC(=O)OC1CC(=O)N(Br)CC1Cl + Cl (hydrogen chloride) → CC(=O)OC1CCN(Br)C(=O)C1 + ClCl (chlorine)	1.216
CC(=O)OC1(Cl)CCN(Br)C(=O)C1 + Cl (hydrogen chloride) → CC(=O)OC1CCN(Br)C(=O)C1 + ClCl (chlorine)	1.229
CN(C)c1ccncc1C(N)Cl + Cl (hydrogen chloride) → CN(C)c1ccncc1CN + ClCl (chlorine)	1.452
CN(C)c1ccnc(Cl)c1CN + Cl (hydrogen chloride) → CN(C)c1ccncc1CN + ClCl (chlorine)	1.383
CN(C)c1cc(Cl)ncc1CN + Cl (hydrogen chloride) → CN(C)c1ccncc1CN + ClCl (chlorine)	1.362
CN(CCl)c1ccncc1CN + Cl (hydrogen chloride) → CN(C)c1ccncc1CN + ClCl (chlorine)	1.389
CN(C)c1c(CN)cncc1[N+](=O)[O-] + O (water) → CN(C)c1ccncc1CN + O[N+](=O)[O-] (nitric acid)	1.042
CN(C)c1cc([N+](=O)[O-])ncc1CN + O (water) → CN(C)c1ccncc1CN + O[N+](=O)[O-] (nitric acid)	1.306
CN (methylamine) + Cc1cnccc1N(C)C → CN(C)c1ccncc1CN + C (methane)	-0.181
O=C(Cc1ccc(Cl)cc1[N+](=O)[O-])OP(=O)(O)O + O (water) → O=C(Cc1ccc(Cl)cc1)OP(=O)(O)O + O[N+](=O)[O-] (nitric acid)	1.180
O=C(O)Cc1ccc(Cl)cc1 + O=P(O)(O)O (phosphoric acid) → O=C(Cc1ccc(Cl)cc1)OP(=O)(O)O + O (water)	0.147
O=C(Cc1ccc(Cl)c([N+](=O)[O-])c1)OP(=O)(O)O + O (water) → O=C(Cc1ccc(Cl)cc1)OP(=O)(O)O + O[N+](=O)[O-] (nitric acid)	0.953
O=C(Cc1ccc(Cl)c(Cl)c1)OP(=O)(O)O + Cl (hydrogen chloride) → O=C(Cc1ccc(Cl)cc1)OP(=O)(O)O + ClCl (chlorine)	1.163
O=C(Cc1ccc(Cl)cc1Cl)OP(=O)(O)O + Cl (hydrogen chloride) → O=C(Cc1ccc(Cl)cc1)OP(=O)(O)O + ClCl (chlorine)	1.256
O=C(OP(=O)(O)O)C(Cl)c1ccc(Cl)cc1 + Cl (hydrogen chloride) → O=C(Cc1ccc(Cl)cc1)OP(=O)(O)O + ClCl (chlorine)	1.034
CCc1ccc(Cl)cc1 + O=COP(=O)(O)O → O=C(Cc1ccc(Cl)cc1)OP(=O)(O)O + C (methane)	-0.433
CC(=O)OP(=O)(O)O (acetyl phosphate) + Cc1ccc(Cl)cc1 → O=C(Cc1ccc(Cl)cc1)OP(=O)(O)O + C (methane)	-0.049
CC(C)(C)C(O)Cc1cccc(C2CO2)c1 → CC(C)(C)C=Cc1cccc(C2CO2)c1 + O (water)	0.365
CC (ethane) + CC(C)C=Cc1cccc(C2CO2)c1 → CC(C)(C)C=Cc1cccc(C2CO2)c1 + C (methane)	-0.209
CC(C)(C)C1CC=CCC1c1cccc(C2CO2)c1 → CC(C)(C)C=Cc1cccc(C2CO2)c1 + C=CC=C (1,3-butadiene)	1.376
CC(C)(C)C=Cc1cccc(C2OC2Cl)c1 + Cl (hydrogen chloride) → CC(C)(C)C=Cc1cccc(C2CO2)c1 + ClCl (chlorine)	1.346
CC(C)(C)CC(Br)c1cccc(C2CO2)c1 → CC(C)(C)C=Cc1cccc(C2CO2)c1 + Br (hydrogen bromide)	0.576
CC(C)(C)C=Cc1ccc([N+](=O)[O-])c(C2CO2)c1 + O (water) → CC(C)(C)C=Cc1cccc(C2CO2)c1 + O[N+](=O)[O-] (nitric acid)	1.256
CC(C)(C)C=Cc1ccc(Cl)c(C2CO2)c1 + Cl (hydrogen chloride) → CC(C)(C)C=Cc1cccc(C2CO2)c1 + ClCl (chlorine)	1.272
CC(C)(C)CC(Cl)c1cccc(C2CO2)c1 → CC(C)(C)C=Cc1cccc(C2CO2)c1 + Cl (hydrogen chloride)	0.483
O=C(NC(O)C1CC1)c1ccccc1[N+](=O)[O-] + O (water) → O=C(NC(O)C1CC1)c1ccccc1 + O[N+](=O)[O-] (nitric acid)	1.029
O=C(NC(O)C1CC1)c1ccc([N+](=O)[O-])cc1 + O (water) → O=C(NC(O)C1CC1)c1ccccc1 + O[N+](=O)[O-] (nitric acid)	1.245
O=C(NC=C1CC1)c1ccccc1 + O (water) → O=C(NC(O)C1CC1)c1ccccc1	-1.046
O=C(NC(O)C1CC1Cl)c1ccccc1 + Cl (hydrogen chloride) → O=C(NC(O)C1CC1)c1ccccc1 + ClCl (chlorine)	1.131
CC1CC1 (methylcyclopropane) + O=C(NCO)c1ccccc1 → O=C(NC(O)C1CC1)c1ccccc1 + C (methane)	-0.356
NC(O)C1CC1 + O=C(O)c1ccccc1 (benzoic acid) → O=C(NC(O)C1CC1)c1ccccc1 + O (water)	-0.277
O=C(NC(=O)C1CC1)c1ccccc1 + [H][H] (hydrogen) → O=C(NC(O)C1CC1)c1ccccc1	-0.394
CC(C)C(O)NC(=O)c1ccccc1 → O=C(NC(O)C1CC1)c1ccccc1 + [H][H] (hydrogen)	1.606